Effects of one substituent (computed, isolated molecules, 298.15 K, ±0.5 kcal/mol)

**Bond dissociation enthalpy**

substituent,molecule,product,bond dissociation enthalpy (kcal/mol)
isopropyl,CC(C)c1ccc(C(N)=O)[nH]1,CC(C)c1c[c]c(C(N)=O)[nH]1 + [H],118.4
H,NC(=O)c1ccc[nH]1,NC(=O)c1[c]cc[nH]1 + [H],118.7
nitro,NC(=O)c1ccc([N+](=O)[O-])[nH]1,NC(=O)c1[c]cc([N+](=O)[O-])[nH]1 + [H],119.3
dimethylamino,CN(C)c1ccc(C(N)=O)[nH]1,CN(C)c1c[c]c(C(N)=O)[nH]1 + [H],118.2
cyclopropyl,NC(=O)c1ccc(C2CC2)[nH]1,NC(=O)c1[c]cc(C2CC2)[nH]1 + [H],118.5
formyl,NC(=O)c1ccc(C=O)[nH]1,NC(=O)c1[c]cc(C=O)[nH]1 + [H],118.9
benzyl,NC(=O)c1ccc(Cc2ccccc2)[nH]1,NC(=O)c1[c]cc(Cc2ccccc2)[nH]1 + [H],118.5
methylthio,CSc1ccc(C(N)=O)[nH]1,CSc1c[c]c(C(N)=O)[nH]1 + [H],118.3
amino,NC(=O)c1ccc(N)[nH]1,NC(=O)c1[c]cc(N)[nH]1 + [H],118.4
mercapto,NC(=O)c1ccc(S)[nH]1,NC(=O)c1[c]cc(S)[nH]1 + [H],118.5
trifluoromethyl,NC(=O)c1ccc(C(F)(F)F)[nH]1,NC(=O)c1[c]cc(C(F)(F)F)[nH]1 + [H],119.1
carboxy,NC(=O)c1ccc(C(=O)O)[nH]1,NC(=O)c1[c]cc(C(=O)O)[nH]1 + [H],118.9

substituent,molecule,product,bond dissociation enthalpy (kcal/mol)
methylsulfonyl,CC(=O)NN1CCOC(S(C)(=O)=O)C1,CC(=O)NN1CCO[C](S(C)(=O)=O)C1 + [H],94.8
mercapto,CC(=O)NN1CCOC(S)C1,CC(=O)NN1CCO[C](S)C1 + [H],93.3
ethyl,CCC1CN(NC(C)=O)CCO1,CC[C]1CN(NC(C)=O)CCO1 + [H],96.1
amino,CC(=O)NN1CCOC(N)C1,CC(=O)NN1CCO[C](N)C1 + [H],95.3
phenyl,CC(=O)NN1CCOC(c2ccccc2)C1,CC(=O)NN1CCO[C](c2ccccc2)C1 + [H],87.4
fluoro,CC(=O)NN1CCOC(F)C1,CC(=O)NN1CCO[C](F)C1 + [H],100.6
aminomethyl,CC(=O)NN1CCOC(CN)C1,CC(=O)NN1CCO[C](CN)C1 + [H],96.9
methoxy,COC1CN(NC(C)=O)CCO1,CO[C]1CN(NC(C)=O)CCO1 + [H],95.4
chloro,CC(=O)NN1CCOC(Cl)C1,CC(=O)NN1CCO[C](Cl)C1 + [H],97.3
trifluoromethyl,CC(=O)NN1CCOC(C(F)(F)F)C1,CC(=O)NN1CCO[C](C(F)(F)F)C1 + [H],96.5
acetoxy,CC(=O)NN1CCOC(OC(C)=O)C1,CC(=O)NN1CCO[C](OC(C)=O)C1 + [H],99.3
cyano,CC(=O)NN1CCOC(C#N)C1,CC(=O)NN1CCO[C](C#N)C1 + [H],89.5

**Proton affinity**

substituent,molecule,product,proton affinity (kcal/mol)
silyl,O=C(O)N([SiH3])c1ccc(Cl)cc1,OC(=[OH+])N([SiH3])c1ccc(Cl)cc1,205.7
H,O=C(O)Nc1ccc(Cl)cc1,OC(=[OH+])Nc1ccc(Cl)cc1,201.0
methyl,CN(C(=O)O)c1ccc(Cl)cc1,CN(C(O)=[OH+])c1ccc(Cl)cc1,209.1
ethyl,CCN(C(=O)O)c1ccc(Cl)cc1,CCN(C(O)=[OH+])c1ccc(Cl)cc1,210.4
nitro,O=C(O)N(c1ccc(Cl)cc1)[N+](=O)[O-],O=[N+]([O-])N(C(O)=[OH+])c1ccc(Cl)cc1,194.3
cyanomethyl,N#CCN(C(=O)O)c1ccc(Cl)cc1,N#CCN(C(O)=[OH+])c1ccc(Cl)cc1,199.5